Calculated reaction thermochemistry (isolated molecules, 298.15 K, machine-learned potential, ±3 kJ/mol)

reaction: heat of reaction (kJ/mol)
CCCN(C)C(=O)CO + O (water) → CCCNC + O=C(O)CO: 36
CCCN(C)C(=O)CO + C (methane) → CCCN(C)C(C)=O + CO (methanol): 32
CCCN(C)C(=O)CO + ClCl (chlorine) → CCCN(C)C(=O)C(O)Cl + Cl (hydrogen chloride): -134
CCCN(C)C(=O)CO → CCCN(C)C(=O)C=O + [H][H] (hydrogen): 102
Cc1nnnn1P(C)C + ClCl (chlorine) → CP(C)n1nnnc1CCl + Cl (hydrogen chloride): -102
Cc1nnnn1P(C)C + ClCl (chlorine) → Cc1nnnn1P(C)CCl + Cl (hydrogen chloride): -103
NCC(O)C[N+](=O)[O-] + C (methane) → CC(O)CN + C[N+](=O)[O-] (nitromethane): 17
NCC(O)C[N+](=O)[O-] + ClCl (chlorine) → NC(Cl)C(O)C[N+](=O)[O-] + Cl (hydrogen chloride): -136
NCC(O)C[N+](=O)[O-] + C (methane) → CC[N+](=O)[O-] + NCCO (ethanolamine): 28
NCC(O)C[N+](=O)[O-] + ClCl (chlorine) → NCC(O)(Cl)C[N+](=O)[O-] + Cl (hydrogen chloride): -140
CNc1ccc(C)s1 + ClCl (chlorine) → Cc1ccc(NCCl)s1 + Cl (hydrogen chloride): -132
CNc1ccc(C)s1 + ClCl (chlorine) → CNc1ccc(CCl)s1 + Cl (hydrogen chloride): -115
CNc1ccc(C)s1 + ClCl (chlorine) → CNc1sc(C)cc1Cl + Cl (hydrogen chloride): -121
CNc1ccc(C)s1 + O[N+](=O)[O-] (nitric acid) → CNc1cc([N+](=O)[O-])c(C)s1 + O (water): -129